Isomers (computed, gas phase, 298.15 K)

C11H19N5O3S2 (±1.3 kJ/mol):

isomer	ΔH relative to the lowest isomer listed (kJ/mol)
O=S(=O)(N[C@@H]1CN[C@@H]2CCCC[C@H]2CSC1)c1nnno1	5
O=S(=O)(N[C@@H]1CN[C@@H]2CCCC[C@@H]2CSC1)c1nnno1	8
O=S(=O)(N[C@@H]1CN[C@H]2CCCC[C@@H]2CSC1)c1nnno1	0
O=S(=O)(N[C@@H]1CN[C@H]2CCCC[C@H]2CSC1)c1nnno1	1

C8H7NO2 (±0.9 kJ/mol):

isomer	ΔH relative to the lowest isomer listed (kJ/mol)
C#C[C@H]1C=C[C@@H]([N+](=O)[O-])C=C1	3
C#C[C@H]1C=C[C@H]([N+](=O)[O-])C=C1	0

C12H13F3N2O5S2 (±1.4 kJ/mol):

isomer	ΔH relative to the lowest isomer listed (kJ/mol)
CO[C@@H]1CS[C@@](OC)(C(=O)O[C@@H](OC(F)(F)F)c2ccncn2)S1	1
CO[C@@H]1CS[C@](OC)(C(=O)O[C@H](OC(F)(F)F)c2ccncn2)S1	4
CO[C@@H]1CS[C@@](OC)(C(=O)O[C@H](OC(F)(F)F)c2ccncn2)S1	2
CO[C@@H]1CS[C@](OC)(C(=O)O[C@@H](OC(F)(F)F)c2ccncn2)S1	0

C15H27N3OS3 (±1.3 kJ/mol):

isomer	ΔH relative to the lowest isomer listed (kJ/mol)
CS[C@@H]1CS[C@@H](/C=N\O)[C@H]2S[C@@H](CNC3CCCCC3)N[C@H]21	19
CS[C@@H]1CS[C@@H](/C=N/O)[C@H]2S[C@@H](CNC3CCCCC3)N[C@H]21	20
CS[C@@H]1CS[C@@H](/C=N/O)[C@@H]2S[C@@H](CNC3CCCCC3)N[C@@H]21	0
CS[C@@H]1CS[C@@H](/C=N\O)[C@H]2S[C@H](CNC3CCCCC3)N[C@H]21	15

C18H21N (±3 kJ/mol):

isomer	ΔH relative to the lowest isomer listed (kJ/mol)
Cc1cccc(C(C)(C)C)c1/C=C/c1ccccn1	62
c1cncc(CCC[C@@H]2CCc3ccccc3C2)c1	0
c1ccc(CNc2ccc3c(c2)CCCCC3)cc1	7
C[C@@H](c1cccc2ccccc12)[C@@H]1CC[C@@H]2C[C@@H]2N1	93
c1ccc(CCC[C@@H]2CCNc3ccccc32)cc1	2

C8H7F3O (±0.9 kJ/mol):

isomer	ΔH relative to the lowest isomer listed (kJ/mol)
CC#C/C=C\C=C/OC(F)(F)F	0
CC#C/C=C\C=C\OC(F)(F)F	1
CC#C/C=C/C=C\OC(F)(F)F	2
CC#C/C=C/C=C/OC(F)(F)F	3

C9H14O4 (±1 kJ/mol):

isomer	ΔH relative to the lowest isomer listed (kJ/mol)
COC(=O)[C@@H]1CCC[C@H]1C(=O)OC	0
COC(=O)[C@H]1CCC[C@H]1C(=O)OC	3

C13H25ClN4O2S (±1.3 kJ/mol):

isomer	ΔH relative to the lowest isomer listed (kJ/mol)
CC[C@@]12C[C@@H]3C[C@H](S)OC[C@@]3(NN)[C@@H]1[C@@H](Cl)[C@@H](NCN)O2	0
CC[C@@]12C[C@@H]3C[C@H](S)OC[C@@]3(NN)[C@H]1[C@H](Cl)[C@@H](NCN)O2	117
CC[C@@]12C[C@@H]3C[C@@H](S)OC[C@@]3(NN)[C@H]1[C@H](Cl)[C@H](NCN)O2	123
CC[C@@]12C[C@@H]3C[C@@H](S)OC[C@@]3(NN)[C@@H]1[C@@H](Cl)[C@H](NCN)O2	5